# Bonds broken and formed, computed (gas phase, 298.15 K, bond dissociation enthalpies in kcal/mol, ±0.6 kcal/mol)

COC(=O)c1cccc(NCC(C)(C)C)c1 + chlorine (ClCl) → hydrogen chloride (Cl) + COC(=O)c1cccc(NCC(C)(C)C)c1Cl
Broken: H-C in COC(=O)c1cccc(NCC(C)(C)C)c1 113.1, Cl-Cl in chlorine (ClCl) 57.8
Formed: H-Cl in hydrogen chloride (Cl) 103.0, C-Cl in COC(=O)c1cccc(NCC(C)(C)C)c1Cl 93.5
ΔH = 170.9 - 196.5 = -25.6 kcal/mol

COC(=O)c1cccc(NCCO)c1 + hydrogen fluoride (F) → COC(=O)c1cccc(F)c1 + ethanolamine (NCCO)
Broken: C-N in COC(=O)c1cccc(NCCO)c1 100.3, F-H in hydrogen fluoride (F) 136.3
Formed: C-F in COC(=O)c1cccc(F)c1 126.3, N-H in ethanolamine (NCCO) 100.3
ΔH = 236.6 - 226.6 = 10.0 kcal/mol

COC(=O)c1cccc(NCNC(C)=O)c1 + chloromethane (CCl) → methane (C) + COC(=O)c1ccc(Cl)c(NCNC(C)=O)c1
Broken: H-C in COC(=O)c1cccc(NCNC(C)=O)c1 112.1, C-Cl in chloromethane (CCl) 83.6
Formed: H-C in methane (C) 104.7, C-Cl in COC(=O)c1ccc(Cl)c(NCNC(C)=O)c1 96.7
ΔH = 195.7 - 201.4 = -5.7 kcal/mol

COC(=O)c1cccc(NCS)c1 + water (O) → O=C(O)c1cccc(NCS)c1 + methanol (CO)
Broken: C-O in COC(=O)c1cccc(NCS)c1 100.6, O-H in water (O) 118.6
Formed: C-O in O=C(O)c1cccc(NCS)c1 109.6, O-H in methanol (CO) 104.7
ΔH = 219.2 - 214.3 = 4.9 kcal/mol